Bonds broken and formed (computed, isolated molecules, 298.15 K, bond dissociation enthalpies in kcal/mol, machine-learned potential, ±0.6 kcal/mol)

CCc1cccc(C(=O)OCN)c1 + CCl → C + CCc1cccc(C(=O)OC(N)Cl)c1: ΔH -4.8 kcal/mol
  broken: H-C in CCc1cccc(C(=O)OCN)c1 98.2, C-Cl in CCl 83.6
  formed: H-C in C 104.7, C-Cl in CCc1cccc(C(=O)OC(N)Cl)c1 81.9